Reaction thermochemistry, calculated (gas phase, 298.15 K, machine-learned potential, ±4 kJ/mol)

{"reaction": "CNC12CCNC(C)(N(C)C)CC1CSCC2 + hydrogen peroxide, OO -> CNC12CCNC(C)(N(C)C)CC1CS(=O)CC2 + water, O", "type": "oxidation of the sulfur atom with hydrogen peroxide", "reaction_enthalpy_kj_per_mol": -219.8}
{"reaction": "CNC12CCNC(C)(N(C)C)CC1CSCC2 + chlorine, ClCl -> CNC12CCNC(C)(N(C)C)C(Cl)C1CSCC2 + hydrogen chloride, Cl", "type": "chlorination of a saturated carbon", "reaction_enthalpy_kj_per_mol": -98.4}
{"reaction": "CNC12CCNC(C)(N(C)C)CC1CSCC2 + chlorine, ClCl -> CNC12CCNC(CCl)(N(C)C)CC1CSCC2 + hydrogen chloride, Cl", "type": "chlorination of a saturated carbon", "reaction_enthalpy_kj_per_mol": -104.9}